Computed reaction enthalpies from bond strengths (gas phase, 298.15 K, bond dissociation enthalpies in kJ/mol, from a machine-learned potential, ±1.9 kJ/mol)

CCNC(N)=O + hydrogen peroxide, OO -> methanol, CO + NC(=O)NCO
Broken: C-C in CCNC(N)=O 351.1, O-O in hydrogen peroxide, OO 209.5
Formed: C-O in methanol, CO 384.1, C-O in NC(=O)NCO 394.7
ΔH = 560.6 - 778.8 = -218.2 kJ/mol